Bond dissociation enthalpies (computed, isolated molecules, 298.15 K, from a machine-learned potential, ±2 kJ/mol)

COc1cccc2ccc(C(N)=O)cc12

bond: radicals formed; bond dissociation enthalpy (kJ/mol)
- C-O: methyl radical ([CH3]) + NC(=O)c1ccc2cccc([O])c2c1; 249.0
- C-O: methoxy radical (C[O]) + NC(=O)c1ccc2ccc[c]c2c1; 431.4
- C-C: COc1cccc2cc[c]cc12 + N[C]=O; 423.9
- C-N: COc1cccc2ccc([C]=O)cc12 + amino radical ([NH2]); 409.0
- C-H: [CH2]Oc1cccc2ccc(C(N)=O)cc12 + hydrogen atom ([H]); 410.4
- C-H: COc1[c]ccc2ccc(C(N)=O)cc12 + hydrogen atom ([H]); 472.7
- C-H: COc1c[c]cc2ccc(C(N)=O)cc12 + hydrogen atom ([H]); 470.9
- C-H: COc1cc[c]c2ccc(C(N)=O)cc12 + hydrogen atom ([H]); 477.5
- C-H: COc1cccc2[c]cc(C(N)=O)cc12 + hydrogen atom ([H]); 473.8
- C-H: COc1cccc2c[c]c(C(N)=O)cc12 + hydrogen atom ([H]); 466.7
- N-H: COc1cccc2ccc(C([NH])=O)cc12 + hydrogen atom ([H]); 461.7
- C-H: COc1cccc2ccc(C(N)=O)[c]c12 + hydrogen atom ([H]); 467.4

O=CCOC(=O)Cc1ccccc1

- C-C: formyl radical ([CH]=O) + [CH2]OC(=O)Cc1ccccc1; 339.5
- C-O: [CH2]C=O + [O]C(=O)Cc1ccccc1; 334.7
- C-O: [O]CC=O + O=[C]Cc1ccccc1; 418.2
- C-C: O=[C]OCC=O + benzyl radical ([CH2]c1ccccc1); 345.4
- C-C: [CH2]C(=O)OCC=O + phenyl radical ([c]1ccccc1); 412.0
- C-H: O=[C]COC(=O)Cc1ccccc1 + hydrogen atom ([H]); 375.1
- C-H: O=C[CH]OC(=O)Cc1ccccc1 + hydrogen atom ([H]); 370.9
- C-H: O=CCOC(=O)[CH]c1ccccc1 + hydrogen atom ([H]); 353.0
- C-H: O=CCOC(=O)Cc1[c]cccc1 + hydrogen atom ([H]); 471.7
- C-H: O=CCOC(=O)Cc1c[c]ccc1 + hydrogen atom ([H]); 471.9
- C-H: O=CCOC(=O)Cc1cc[c]cc1 + hydrogen atom ([H]); 473.0

C=CCOCNC(C)=O

- C-C: vinyl radical ([CH]=C) + [CH2]OCNC(C)=O; 415.6
- C-O: allyl radical ([CH2]C=C) + CC(=O)NC[O]; 300.9
- C-O: C=CC[O] + [CH2]NC(C)=O; 350.4
- C-N: [CH2]OCC=C + CC([NH])=O; 404.8
- C-N: C=CCOC[NH] + acetyl radical (C[C]=O); 408.5
- C-C: C=CCOCN[C]=O + methyl radical ([CH3]); 369.3
- C-H: [CH]=CCOCNC(C)=O + hydrogen atom ([H]); 464.9
- C-H: C=[C]COCNC(C)=O + hydrogen atom ([H]); 456.5
- C-H: C=C[CH]OCNC(C)=O + hydrogen atom ([H]); 339.8
- C-H: C=CCO[CH]NC(C)=O + hydrogen atom ([H]); 401.0
- N-H: C=CCOC[N]C(C)=O + hydrogen atom ([H]); 457.8
- C-H: [CH2]C(=O)NCOCC=C + hydrogen atom ([H]); 411.8

COCC(C)C[N+](=O)[O-]

- C-O: methyl radical ([CH3]) + CC(C[O])C[N+](=O)[O-]; 354.0
- C-O: methoxy radical (C[O]) + [CH2]C(C)C[N+](=O)[O-]; 363.0
- C-C: [CH2]OC + C[CH]C[N+](=O)[O-]; 360.3
- C-C: COC[CH]C[N+](=O)[O-] + methyl radical ([CH3]); 375.9
- C-C: C[CH]COC + [CH2][N+](=O)[O-]; 381.3
- C-H: [CH2]OCC(C)C[N+](=O)[O-] + hydrogen atom ([H]); 405.1
- C-H: CO[CH]C(C)C[N+](=O)[O-] + hydrogen atom ([H]); 398.4
- C-H: COC[C](C)C[N+](=O)[O-] + hydrogen atom ([H]); 408.2
- C-H: [CH2]C(COC)C[N+](=O)[O-] + hydrogen atom ([H]); 428.2
- C-H: COCC(C)[CH][N+](=O)[O-] + hydrogen atom ([H]); 408.0
- C-N: [CH2]C(C)COC + O=[N+][O-]; 263.0

CS(=O)(=O)CC=Cc1cccc(S(C)(=O)=O)c1

- C-S: methyl radical ([CH3]) + CS(=O)(=O)c1cccc(C=CC[S](=O)=O)c1; 306.8
- C-S: C[S](=O)=O + [CH2]C=Cc1cccc(S(C)(=O)=O)c1; 227.6
- C-C: [CH2]S(C)(=O)=O + [CH]=Cc1cccc(S(C)(=O)=O)c1; 442.0
- C-C: [CH]=CCS(C)(=O)=O + CS(=O)(=O)c1c[c]ccc1; 495.7
- C-S: CS(=O)(=O)CC=Cc1c[c]ccc1 + C[S](=O)=O; 349.8
- C-S: CS(=O)(=O)CC=Cc1cccc([S](=O)=O)c1 + methyl radical ([CH3]); 304.7
- C-H: [CH2]S(=O)(=O)CC=Cc1cccc(S(C)(=O)=O)c1 + hydrogen atom ([H]); 438.0
- C-H: CS(=O)(=O)[CH]C=Cc1cccc(S(C)(=O)=O)c1 + hydrogen atom ([H]); 352.3
- C-H: CS(=O)(=O)C[C]=Cc1cccc(S(C)(=O)=O)c1 + hydrogen atom ([H]); 462.8
- C-H: CS(=O)(=O)CC=[C]c1cccc(S(C)(=O)=O)c1 + hydrogen atom ([H]); 439.8
- C-H: CS(=O)(=O)CC=Cc1[c]ccc(S(C)(=O)=O)c1 + hydrogen atom ([H]); 473.8
- C-H: CS(=O)(=O)CC=Cc1c[c]cc(S(C)(=O)=O)c1 + hydrogen atom ([H]); 473.4
- C-H: CS(=O)(=O)CC=Cc1cc[c]c(S(C)(=O)=O)c1 + hydrogen atom ([H]); 483.8
- C-H: [CH2]S(=O)(=O)c1cccc(C=CCS(C)(=O)=O)c1 + hydrogen atom ([H]); 437.1
- C-H: CS(=O)(=O)CC=Cc1[c]c(S(C)(=O)=O)ccc1 + hydrogen atom ([H]); 464.3

c1cnc2nsnc2c1

- C-H: [c]1cnc2nsnc2c1 + hydrogen atom ([H]); 475.5
- C-H: [c]1ccc2nsnc2n1 + hydrogen atom ([H]); 446.0
- C-H: [c]1ccnc2nsnc12 + hydrogen atom ([H]); 476.7

C=C(c1ccc(F)cc1)C1CO1

- C-C: C=[C]C1CO1 + Fc1cc[c]cc1; 481.6
- C-F: C=C(c1cc[c]cc1)C1CO1 + fluorine atom ([F]); 529.9
- C-C: C=[C]c1ccc(F)cc1 + [CH]1CO1; 419.7
- C-H: [CH]=C(c1ccc(F)cc1)C1CO1 + hydrogen atom ([H]); 471.3
- C-H: C=C(c1[c]cc(F)cc1)C1CO1 + hydrogen atom ([H]); 471.1
- C-H: C=C(c1c[c]c(F)cc1)C1CO1 + hydrogen atom ([H]); 481.9
- C-H: C=C([C]1CO1)c1ccc(F)cc1 + hydrogen atom ([H]); 395.0
- C-H: C=C(c1ccc(F)cc1)C1[CH]O1 + hydrogen atom ([H]); 435.4

O=C(NC(F)C(F)(F)F)c1ccccc1

- C-N: O=[C]c1ccccc1 + [NH]C(F)C(F)(F)F; 407.4
- C-N: [NH]C(=O)c1ccccc1 + F[CH]C(F)(F)F; 419.8
- C-F: O=C(N[CH]C(F)(F)F)c1ccccc1 + fluorine atom ([F]); 448.3
- C-C: O=C(N[CH]F)c1ccccc1 + F[C](F)F; 398.0
- C-F: O=C(NC(F)[C](F)F)c1ccccc1 + fluorine atom ([F]); 532.4
- C-C: O=[C]NC(F)C(F)(F)F + phenyl radical ([c]1ccccc1); 432.0
- N-H: O=C([N]C(F)C(F)(F)F)c1ccccc1 + hydrogen atom ([H]); 461.1
- C-H: O=C(N[C](F)C(F)(F)F)c1ccccc1 + hydrogen atom ([H]); 435.9
- C-H: O=C(NC(F)C(F)(F)F)c1[c]cccc1 + hydrogen atom ([H]); 463.5
- C-H: O=C(NC(F)C(F)(F)F)c1c[c]ccc1 + hydrogen atom ([H]); 473.5
- C-H: O=C(NC(F)C(F)(F)F)c1cc[c]cc1 + hydrogen atom ([H]); 473.3